## Calculated bond lengths and angles (gas phase, atoms numbered as in the SMILES, hydrogens last)

### C#C[C@H]1C[C@H](c2ccccc2)CC[C@@H]1F

bond: length (Å)
C1#C2: 1.206
C2-C3: 1.464
C3-C4: 1.535
C4-C5: 1.531
C5-C6: 1.507
C6:C7: 1.394
C7:C8: 1.392
C8:C9: 1.389
C9:C10: 1.392
C10:C11: 1.389
C5-C12: 1.531
C12-C13: 1.525
C13-C14: 1.512
C14-F15: 1.398
C14-C3: 1.529
C11:C6: 1.397
C1-H16: 1.062
C3-H17: 1.092
C4-H18: 1.090
C4-H19: 1.091
C5-H20: 1.094
C7-H21: 1.083
C8-H22: 1.081
C9-H23: 1.081
C10-H24: 1.081
C11-H25: 1.083
C12-H26: 1.091
C12-H27: 1.092
C13-H28: 1.090
C13-H29: 1.092
C14-H30: 1.090

angle: value (degrees)
C1-C2-C3: 179.0
C2-C3-C4: 111.9
C2-C3-C14: 109.7
C4-C3-C14: 110.5
C3-C4-C5: 111.9
C4-C5-C6: 111.3
C4-C5-C12: 109.9
C6-C5-C12: 112.1
C5-C6-C7: 120.5
C5-C6-C11: 121.1
C7-C6-C11: 118.4
C6-C7-C8: 121.0
C7-C8-C9: 120.0
C8-C9-C10: 119.5

### C#C[C@H]1C[C@@H](c2ccccc2)CC[C@@H]1F

bond: length (Å)
C1#C2: 1.205
C2-C3: 1.462
C3-C4: 1.536
C4-C5: 1.530
C5-C6: 1.508
C6:C7: 1.394
C7:C8: 1.392
C8:C9: 1.389
C9:C10: 1.392
C10:C11: 1.390
C5-C12: 1.530
C12-C13: 1.524
C13-C14: 1.512
C14-F15: 1.389
C14-C3: 1.524
C11:C6: 1.397
C1-H16: 1.062
C3-H17: 1.094
C4-H18: 1.090
C4-H19: 1.093
C5-H20: 1.096
C7-H21: 1.083
C8-H22: 1.081
C9-H23: 1.081
C10-H24: 1.081
C11-H25: 1.083
C12-H26: 1.094
C12-H27: 1.090
C13-H28: 1.090
C13-H29: 1.093
C14-H30: 1.093

angle: value (degrees)
C1-C2-C3: 177.9
C2-C3-C4: 110.8
C2-C3-C14: 111.3
C4-C3-C14: 109.7
C3-C4-C5: 111.7
C4-C5-C6: 111.8
C4-C5-C12: 109.9
C6-C5-C12: 112.2
C5-C6-C7: 120.4
C5-C6-C11: 121.2
C7-C6-C11: 118.4
C6-C7-C8: 121.0
C7-C8-C9: 120.0
C8-C9-C10: 119.5

### C#C[C@H]1CC[C@H](Br)[C@H](C(F)(F)F)C1

bond: length (Å)
C1#C2: 1.206
C2-C3: 1.466
C3-C4: 1.536
C4-C5: 1.523
C5-C6: 1.522
C6-Br7: 1.964
C6-C8: 1.525
C8-C9: 1.514
C9-F10: 1.333
C9-F11: 1.342
C9-F12: 1.339
C8-C13: 1.525
C13-C3: 1.536
C1-H14: 1.062
C3-H15: 1.091
C4-H16: 1.091
C4-H17: 1.089
C5-H18: 1.094
C5-H19: 1.089
C6-H20: 1.085
C8-H21: 1.096
C13-H22: 1.090
C13-H23: 1.089

angle: value (degrees)
C1-C2-C3: 178.2
C2-C3-C4: 111.0
C2-C3-C13: 110.7
C4-C3-C13: 110.3
C3-C4-C5: 111.5
C4-C5-C6: 112.5
C5-C6-Br7: 109.3
C5-C6-C8: 109.9
Br7-C6-C8: 112.6
C6-C8-C9: 114.7
C6-C8-C13: 112.4
C9-C8-C13: 111.6
C8-C9-F10: 113.7
C8-C9-F11: 110.0

### C#C[C@H]1CC[C@H](Br)[C@@H](C(F)(F)F)C1

bond: length (Å)
C1#C2: 1.205
C2-C3: 1.462
C3-C4: 1.528
C4-C5: 1.522
C5-C6: 1.521
C6-Br7: 1.955
C6-C8: 1.528
C8-C9: 1.521
C9-F10: 1.331
C9-F11: 1.341
C9-F12: 1.341
C8-C13: 1.537
C13-C3: 1.530
C1-H14: 1.061
C3-H15: 1.095
C4-H16: 1.093
C4-H17: 1.089
C5-H18: 1.089
C5-H19: 1.093
C6-H20: 1.088
C8-H21: 1.093
C13-H22: 1.093
C13-H23: 1.087

angle: value (degrees)
C1-C2-C3: 178.5
C2-C3-C4: 111.5
C2-C3-C13: 110.4
C4-C3-C13: 110.1
C3-C4-C5: 110.1
C4-C5-C6: 111.5
C5-C6-Br7: 107.3
C5-C6-C8: 111.5
Br7-C6-C8: 113.0
C6-C8-C9: 113.5
C6-C8-C13: 109.3
C9-C8-C13: 108.6
C8-C9-F10: 113.3
C8-C9-F11: 110.9